## Conformers (computed, gas phase, atoms numbered as in the SMILES, hydrogens last, ±0.4 kJ/mol)

### CC[C@@H]1C[C@]2(C(N)=O)CCCC[C@@H](C(=O)OC)C[C@@H]12

conformer: shape | relative energy (kJ/mol)
1: C1-C2-C3-C4 172°; C4-C5-C6-N7 -109°; C5-C6-N7-H28 -2°; C12-C13-C14-O15 14°; C13-C14-O16-C17 -177° | 0.0
2: C1-C2-C3-C4 -69°; C4-C5-C6-N7 -58°; C5-C6-N7-H28 1°; C12-C13-C14-O15 21°; C13-C14-O16-C17 -177° | 1.0
3: C1-C2-C3-C4 -68°; C4-C5-C6-N7 -42°; C5-C6-N7-H28 -171°; C12-C13-C14-O15 106°; C13-C14-O16-C17 177° | 1.6
4: C1-C2-C3-C4 -69°; C4-C5-C6-N7 -96°; C5-C6-N7-H28 170°; C12-C13-C14-O15 87°; C13-C14-O16-C17 176° | 3.7
5: C1-C2-C3-C4 172°; C4-C5-C6-N7 55°; C5-C6-N7-H28 -173°; C12-C13-C14-O15 102°; C13-C14-O16-C17 177° | 5.8

### C=C/C=C/C(=O)Cc1ccc(C)cc1

1: C1-C2-C3-C4 179°; C3-C4-C5-O6 177°; C4-C5-C7-C8 76°; C5-C7-C8-C9 -130° | 0.0
2: C1-C2-C3-C4 180°; C3-C4-C5-O6 -3°; C4-C5-C7-C8 64°; C5-C7-C8-C9 -116° | 0.1
3: C1-C2-C3-C4 -180°; C3-C4-C5-O6 -2°; C4-C5-C7-C8 65°; C5-C7-C8-C9 64° | 0.1
4: C1-C2-C3-C4 180°; C3-C4-C5-O6 -4°; C4-C5-C7-C8 68°; C5-C7-C8-C9 64° | 0.1

### C=C/C=C\C(=O)Cc1ccc(C)cc1

1: C1-C2-C3-C4 179°; C3-C4-C5-O6 -5°; C4-C5-C7-C8 66°; C5-C7-C8-C9 62° | 0.0
2: C1-C2-C3-C4 179°; C3-C4-C5-O6 -2°; C4-C5-C7-C8 66°; C5-C7-C8-C9 63° | 0.0
3: C1-C2-C3-C4 180°; C3-C4-C5-O6 -5°; C4-C5-C7-C8 66°; C5-C7-C8-C9 62° | 0.0
4: C1-C2-C3-C4 -180°; C3-C4-C5-O6 3°; C4-C5-C7-C8 177°; C5-C7-C8-C9 -99° | 4.9

### CO/C(CCO)=N/Cc1ccc(C#N)cc1

1: C1-O2-C3-C4 177°; O2-C3-C4-C5 -77°; C3-C4-C5-O6 -66°; C4-C5-O6-H24 173°; C3-N7-C8-C9 83° | 0.0
2: C1-O2-C3-C4 -177°; O2-C3-C4-C5 58°; C3-C4-C5-O6 54°; C4-C5-O6-H24 58°; C3-N7-C8-C9 82° | 1.0
3: C1-O2-C3-C4 -178°; O2-C3-C4-C5 76°; C3-C4-C5-O6 175°; C4-C5-O6-H24 179°; C3-N7-C8-C9 77° | 1.3
4: C1-O2-C3-C4 -179°; O2-C3-C4-C5 1°; C3-C4-C5-O6 -66°; C4-C5-O6-H24 67°; C3-N7-C8-C9 -158° | 2.4
5: C1-O2-C3-C4 178°; O2-C3-C4-C5 -85°; C3-C4-C5-O6 -179°; C4-C5-O6-H24 -177°; C3-N7-C8-C9 -166° | 3.5